# Interaction energies of C=CCOC#N and Nc1ccccc1, C···C (calculated, gas phase, molecules kept rigid in the shapes that they have in contact, zero with the same shapes far apart, ±0.1 kcal/mol)

distance (Å): energy (kcal/mol)
- 2.83: -3.5
- 3.03: -6.0
- 3.23: -6.6
- 3.43: -6.3
- 3.63: -5.6
- 3.93: -4.4
- 4.23: -3.4
- 4.73: -2.2
- 5.23: -1.4
- 6.23: -0.7
- 7.23: -0.4
- 9.23: -0.2